# Bond dissociation enthalpies (computed, isolated molecules, 298.15 K, ±3 kJ/mol)

## CC(=O)Nc1c[nH]c2cc(O)ccc12

bond: radicals formed | bond dissociation enthalpy (kJ/mol)
- C-N: CC([NH])=O + Oc1ccc2[c]c[nH]c2c1 | 486
- C-H: CC(=O)Nc1[c][nH]c2cc(O)ccc12 + [H] (hydrogen atom) | 480
- C-H: CC(=O)Nc1c[nH]c2[c]c(O)ccc12 + [H] (hydrogen atom) | 480
- C-H: CC(=O)Nc1c[nH]c2cc(O)[c]cc12 + [H] (hydrogen atom) | 476
- C-H: CC(=O)Nc1c[nH]c2cc(O)c[c]c12 + [H] (hydrogen atom) | 471
- C-O: CC(=O)Nc1c[nH]c2c[c]ccc12 + [OH] (hydroxyl radical) | 464
- C-H: [CH2]C(=O)Nc1c[nH]c2cc(O)ccc12 + [H] (hydrogen atom) | 407
- C-C: [CH3] (methyl radical) + O=[C]Nc1c[nH]c2cc(O)ccc12 | 372
- N-H: CC(=O)[N]c1c[nH]c2cc(O)ccc12 + [H] (hydrogen atom) | 368
- N-H: CC(=O)NC1=C[N]c2cc(O)ccc21 + [H] (hydrogen atom) | 354
- O-H: CC(=O)Nc1c[nH]c2cc([O])ccc12 + [H] (hydrogen atom) | 343
- C-N: C[C]=O (acetyl radical) + [NH]c1c[nH]c2cc(O)ccc12 | 329

## CC(=O)Nc1c[nH]c2cc([N+](=O)[O-])ccc12

- C-H: CC(=O)Nc1[c][nH]c2cc([N+](=O)[O-])ccc12 + [H] (hydrogen atom) | 494
- C-H: CC(=O)Nc1c[nH]c2[c]c([N+](=O)[O-])ccc12 + [H] (hydrogen atom) | 487
- C-N: CC([NH])=O + O=[N+]([O-])c1ccc2[c]c[nH]c2c1 | 487
- C-H: CC(=O)Nc1c[nH]c2cc([N+](=O)[O-])[c]cc12 + [H] (hydrogen atom) | 485
- C-H: CC(=O)Nc1c[nH]c2cc([N+](=O)[O-])c[c]c12 + [H] (hydrogen atom) | 473
- C-H: [CH2]C(=O)Nc1c[nH]c2cc([N+](=O)[O-])ccc12 + [H] (hydrogen atom) | 409
- N-H: CC(=O)[N]c1c[nH]c2cc([N+](=O)[O-])ccc12 + [H] (hydrogen atom) | 378
- C-C: [CH3] (methyl radical) + O=[C]Nc1c[nH]c2cc([N+](=O)[O-])ccc12 | 375
- N-H: CC(=O)NC1=C[N]c2cc([N+](=O)[O-])ccc21 + [H] (hydrogen atom) | 367
- C-N: C[C]=O (acetyl radical) + [NH]c1c[nH]c2cc([N+](=O)[O-])ccc12 | 337
- C-N: CC(=O)Nc1c[nH]c2c[c]ccc12 + O=[N+][O-] | 315

## CC(=O)Nc1ccc2c(Br)c[nH]c2c1

- C-H: CC(=O)Nc1ccc2c(Br)[c][nH]c2c1 + [H] (hydrogen atom) | 506
- C-H: CC(=O)Nc1c[c]c2c(Br)c[nH]c2c1 + [H] (hydrogen atom) | 478
- C-H: CC(=O)Nc1[c]c2[nH]cc(Br)c2cc1 + [H] (hydrogen atom) | 478
- C-H: CC(=O)Nc1[c]cc2c(Br)c[nH]c2c1 + [H] (hydrogen atom) | 475
- C-N: CC([NH])=O + Brc1c[nH]c2c[c]ccc12 | 463
- C-H: [CH2]C(=O)Nc1ccc2c(Br)c[nH]c2c1 + [H] (hydrogen atom) | 409
- N-H: CC(=O)[N]c1ccc2c(Br)c[nH]c2c1 + [H] (hydrogen atom) | 394
- N-H: CC(=O)Nc1ccc2c(c1)[N]C=C2Br + [H] (hydrogen atom) | 370
- C-C: [CH3] (methyl radical) + O=[C]Nc1ccc2c(Br)c[nH]c2c1 | 368
- C-Br: CC(=O)Nc1ccc2[c]c[nH]c2c1 + [Br] (bromine atom) | 368
- C-N: C[C]=O (acetyl radical) + [NH]c1ccc2c(Br)c[nH]c2c1 | 341

## CC(=O)Nc1ccc2c(C#N)c[nH]c2c1

- C-C: CC(=O)Nc1ccc2[c]c[nH]c2c1 + [C]#N | 599
- C-H: CC(=O)Nc1ccc2c(C#N)[c][nH]c2c1 + [H] (hydrogen atom) | 505
- C-H: CC(=O)Nc1c[c]c2c(C#N)c[nH]c2c1 + [H] (hydrogen atom) | 479
- C-H: CC(=O)Nc1[c]c2[nH]cc(C#N)c2cc1 + [H] (hydrogen atom) | 478
- C-H: CC(=O)Nc1[c]cc2c(C#N)c[nH]c2c1 + [H] (hydrogen atom) | 475
- C-N: CC([NH])=O + N#Cc1c[nH]c2c[c]ccc12 | 464
- C-H: [CH2]C(=O)Nc1ccc2c(C#N)c[nH]c2c1 + [H] (hydrogen atom) | 409
- N-H: CC(=O)[N]c1ccc2c(C#N)c[nH]c2c1 + [H] (hydrogen atom) | 399
- N-H: CC(=O)Nc1ccc2c(c1)[N]C=C2C#N + [H] (hydrogen atom) | 384
- C-C: [CH3] (methyl radical) + N#Cc1c[nH]c2cc(N[C]=O)ccc12 | 370
- C-N: C[C]=O (acetyl radical) + N#Cc1c[nH]c2cc([NH])ccc12 | 346

## CC(=O)Nc1ccc2c(C(N)=O)c[nH]c2c1

- C-H: CC(=O)Nc1ccc2c(C(N)=O)[c][nH]c2c1 + [H] (hydrogen atom) | 495
- C-H: CC(=O)Nc1[c]c2[nH]cc(C(N)=O)c2cc1 + [H] (hydrogen atom) | 478
- C-H: CC(=O)Nc1[c]cc2c(C(N)=O)c[nH]c2c1 + [H] (hydrogen atom) | 473
- C-H: CC(=O)Nc1c[c]c2c(C(N)=O)c[nH]c2c1 + [H] (hydrogen atom) | 467
- C-N: CC([NH])=O + NC(=O)c1c[nH]c2c[c]ccc12 | 464
- N-H: CC(=O)Nc1ccc2c(C([NH])=O)c[nH]c2c1 + [H] (hydrogen atom) | 459
- C-C: CC(=O)Nc1ccc2[c]c[nH]c2c1 + N[C]=O | 458
- C-H: [CH2]C(=O)Nc1ccc2c(C(N)=O)c[nH]c2c1 + [H] (hydrogen atom) | 410
- C-N: CC(=O)Nc1ccc2c([C]=O)c[nH]c2c1 + [NH2] (amino radical) | 403
- N-H: CC(=O)[N]c1ccc2c(C(N)=O)c[nH]c2c1 + [H] (hydrogen atom) | 395
- N-H: CC(=O)Nc1ccc2c(c1)[N]C=C2C(N)=O + [H] (hydrogen atom) | 385
- C-C: [CH3] (methyl radical) + NC(=O)c1c[nH]c2cc(N[C]=O)ccc12 | 368
- C-N: C[C]=O (acetyl radical) + [NH]c1ccc2c(C(N)=O)c[nH]c2c1 | 343

## CC(=O)Nc1ccc2c(C=O)c[nH]c2c1

- C-H: CC(=O)Nc1ccc2c(C=O)[c][nH]c2c1 + [H] (hydrogen atom) | 500
- C-H: CC(=O)Nc1c[c]c2c(C=O)c[nH]c2c1 + [H] (hydrogen atom) | 480
- C-H: CC(=O)Nc1[c]c2[nH]cc(C=O)c2cc1 + [H] (hydrogen atom) | 478
- C-H: CC(=O)Nc1[c]cc2c(C=O)c[nH]c2c1 + [H] (hydrogen atom) | 474
- C-N: CC([NH])=O + O=Cc1c[nH]c2c[c]ccc12 | 464
- C-C: CC(=O)Nc1ccc2[c]c[nH]c2c1 + [CH]=O (formyl radical) | 457
- C-H: [CH2]C(=O)Nc1ccc2c(C=O)c[nH]c2c1 + [H] (hydrogen atom) | 409
- N-H: CC(=O)[N]c1ccc2c(C=O)c[nH]c2c1 + [H] (hydrogen atom) | 399
- N-H: CC(=O)Nc1ccc2c(c1)[N]C=C2C=O + [H] (hydrogen atom) | 391
- C-H: CC(=O)Nc1ccc2c([C]=O)c[nH]c2c1 + [H] (hydrogen atom) | 377
- C-C: [CH3] (methyl radical) + O=[C]Nc1ccc2c(C=O)c[nH]c2c1 | 369
- C-N: C[C]=O (acetyl radical) + [NH]c1ccc2c(C=O)c[nH]c2c1 | 345

## CC(=O)Nc1ccc2c(CN)c[nH]c2c1

- C-H: CC(=O)Nc1ccc2c(CN)[c][nH]c2c1 + [H] (hydrogen atom) | 499
- C-H: CC(=O)Nc1[c]c2[nH]cc(CN)c2cc1 + [H] (hydrogen atom) | 477
- C-H: CC(=O)Nc1[c]cc2c(CN)c[nH]c2c1 + [H] (hydrogen atom) | 473
- C-H: CC(=O)Nc1c[c]c2c(CN)c[nH]c2c1 + [H] (hydrogen atom) | 472
- C-N: CC([NH])=O + NCc1c[nH]c2c[c]ccc12 | 462
- C-C: CC(=O)Nc1ccc2[c]c[nH]c2c1 + [CH2]N | 429
- N-H: CC(=O)Nc1ccc2c(C[NH])c[nH]c2c1 + [H] (hydrogen atom) | 419
- C-H: [CH2]C(=O)Nc1ccc2c(CN)c[nH]c2c1 + [H] (hydrogen atom) | 413
- N-H: CC(=O)[N]c1ccc2c(CN)c[nH]c2c1 + [H] (hydrogen atom) | 390
- N-H: CC(=O)Nc1ccc2c(c1)[N]C=C2CN + [H] (hydrogen atom) | 377
- C-C: [CH3] (methyl radical) + NCc1c[nH]c2cc(N[C]=O)ccc12 | 366
- C-H: CC(=O)Nc1ccc2c([CH]N)c[nH]c2c1 + [H] (hydrogen atom) | 350
- C-N: C[C]=O (acetyl radical) + [NH]c1ccc2c(CN)c[nH]c2c1 | 339
- C-N: [CH2]c1c[nH]c2cc(NC(C)=O)ccc12 + [NH2] (amino radical) | 304

## CC(=O)Nc1ccc2c(N(C)C)c[nH]c2c1

- C-H: CC(=O)Nc1[c]c2[nH]cc(N(C)C)c2cc1 + [H] (hydrogen atom) | 478
- C-H: CC(=O)Nc1[c]cc2c(N(C)C)c[nH]c2c1 + [H] (hydrogen atom) | 474
- C-H: CC(=O)Nc1c[c]c2c(N(C)C)c[nH]c2c1 + [H] (hydrogen atom) | 471
- C-N: CC([NH])=O + CN(C)c1c[nH]c2c[c]ccc12 | 462
- C-H: CC(=O)Nc1ccc2c(N(C)C)[c][nH]c2c1 + [H] (hydrogen atom) | 459
- C-N: CC(=O)Nc1ccc2[c]c[nH]c2c1 + C[N]C | 416
- C-H: [CH2]C(=O)Nc1ccc2c(N(C)C)c[nH]c2c1 + [H] (hydrogen atom) | 409
- N-H: CC(=O)[N]c1ccc2c(N(C)C)c[nH]c2c1 + [H] (hydrogen atom) | 389
- C-H: [CH2]N(C)c1c[nH]c2cc(NC(C)=O)ccc12 + [H] (hydrogen atom) | 384
- C-C: [CH3] (methyl radical) + CN(C)c1c[nH]c2cc(N[C]=O)ccc12 | 367
- C-N: C[C]=O (acetyl radical) + CN(C)c1c[nH]c2cc([NH])ccc12 | 339
- N-H: CC(=O)Nc1ccc2c(c1)[N]C=C2N(C)C + [H] (hydrogen atom) | 336
- C-N: C[N]c1c[nH]c2cc(NC(C)=O)ccc12 + [CH3] (methyl radical) | 269